**Vibrations (computed, isolated molecules, harmonic)**

Cc1nncnc1O[C@@H](C)C(F)(F)F, C7H8F3N3O

Vibrational wavenumbers, cm⁻¹: 40, 48, 69, 120, 141, 148, 201, 222, 239, 260, 285, 349, 384, 419, 467, 508, 554, 579, 600, 604, 630, 682, 794, 800, 839, 902, 965, 970, 1012, 1043, 1059, 1064, 1124, 1148, 1198, 1220, 1231, 1266, 1310, 1328, 1373, 1407, 1417, 1421, 1423, 1464, 1484, 1487, 1506, 1508, 1581, 1623, 3052, 3064, 3109, 3119, 3152, 3157, 3164, 3210
Zero-point energy: 99.4 kcal/mol
Entropy at 298.15 K (vibrations below 60 cm^-1 counted as 60): 473.6 J/(mol K)
Rotational constants (GHz): 1.445, 0.399, 0.356

O=C[C@@H]([SiH3])/C=C/[N+](=O)[O-], C4H7NO3Si

Vibrational wavenumbers, cm⁻¹: 36, 84, 96, 127, 146, 163, 216, 256, 330, 397, 504, 556, 636, 662, 721, 748, 851, 876, 898, 936, 959, 960, 986, 995, 1000, 1099, 1118, 1250, 1317, 1367, 1389, 1424, 1586, 1693, 1769, 2262, 2279, 2291, 2937, 3051, 3181, 3290
Zero-point energy: 67.8 kcal/mol
Entropy at 298.15 K (vibrations below 60 cm^-1 counted as 60): 421.3 J/(mol K)
Rotational constants (GHz): 2.258, 0.751, 0.628

O=C[C@@H]([SiH3])/C=C\[N+](=O)[O-], C4H7NO3Si

Vibrational wavenumbers, cm⁻¹: 39, 73, 91, 128, 143, 184, 229, 267, 365, 414, 555, 591, 630, 643, 725, 764, 798, 834, 916, 934, 957, 961, 966, 1006, 1011, 1102, 1121, 1244, 1291, 1379, 1404, 1419, 1579, 1692, 1765, 2262, 2275, 2301, 2949, 3103, 3173, 3258
Zero-point energy: 68.0 kcal/mol
Entropy at 298.15 K (vibrations below 60 cm^-1 counted as 60): 418.9 J/(mol K)
Rotational constants (GHz): 2.393, 0.819, 0.686

C=C(/C=C\C(N)=O)c1ccncc1, C10H10N2O

Vibrational wavenumbers, cm⁻¹: 36, 59, 80, 93, 158, 186, 246, 265, 311, 365, 389, 428, 479, 498, 533, 551, 613, 670, 680, 727, 739, 764, 781, 814, 848, 880, 892, 930, 973, 984, 998, 1006, 1008, 1090, 1104, 1109, 1141, 1227, 1243, 1250, 1341, 1358, 1377, 1418, 1440, 1461, 1531, 1593, 1621, 1635, 1645, 1677, 1755, 3151, 3156, 3171, 3181, 3189, 3194, 3208, 3246, 3595, 3735
Zero-point energy: 114.1 kcal/mol
Entropy at 298.15 K (vibrations below 60 cm^-1 counted as 60): 450.4 J/(mol K)
Rotational constants (GHz): 1.093, 0.765, 0.549

NC(=O)CCc1cccc(C=O)c1, C10H11NO2

Vibrational wavenumbers, cm⁻¹: 22, 30, 78, 117, 120, 158, 191, 226, 243, 318, 365, 434, 446, 452, 507, 533, 574, 621, 658, 684, 710, 744, 794, 812, 921, 932, 938, 964, 1004, 1006, 1018, 1022, 1043, 1094, 1118, 1167, 1185, 1194, 1235, 1268, 1309, 1327, 1349, 1373, 1418, 1426, 1474, 1484, 1493, 1519, 1630, 1635, 1652, 1753, 1763, 2928, 3044, 3063, 3092, 3119, 3173, 3178, 3190, 3205, 3610, 3753
Zero-point energy: 121.4 kcal/mol
Entropy at 298.15 K (vibrations below 60 cm^-1 counted as 60): 462.8 J/(mol K)
Rotational constants (GHz): 1.434, 0.452, 0.408

CC(C)[C@@H]1OC[C@](Cl)(C(=O)O)[C@@]1(C#N)N(C)C, C11H17ClN2O3

Vibrational wavenumbers, cm⁻¹: 40, 60, 83, 106, 122, 145, 153, 162, 171, 193, 218, 223, 232, 263, 269, 283, 286, 313, 316, 345, 358, 372, 410, 426, 459, 477, 514, 581, 598, 622, 651, 681, 728, 780, 814, 843, 915, 933, 945, 959, 978, 1022, 1034, 1069, 1088, 1105, 1112, 1116, 1129, 1140, 1164, 1187, 1198, 1217, 1220, 1258, 1270, 1298, 1321, 1350, 1371, 1377, 1385, 1405, 1410, 1428, 1453, 1483, 1495, 1496, 1502, 1503, 1508, 1513, 1516, 1524, 1525, 1831, 2268, 2974, 2998, 3000, 3031, 3048, 3051, 3071, 3101, 3106, 3106, 3116, 3122, 3139, 3145, 3156, 3175, 3766
Zero-point energy: 175.0 kcal/mol
Entropy at 298.15 K (vibrations below 60 cm^-1 counted as 60): 558.8 J/(mol K)
Rotational constants (GHz): 0.604, 0.388, 0.358